Geometry (calculated, gas phase, Å, at the energy minimum)

28
C11H12N2O3
C -1.8129 -0.5440 2.1895
H 0.8765 -1.6232 0.6425
O -3.7271 -0.2538 0.1728
H 0.1017 1.9216 -0.7226
C -2.8488 0.5457 2.2347
H -2.3930 1.4909 2.5215
O -0.7559 -0.3608 1.3408
H 1.9502 1.6196 -1.9472
C 2.1341 0.6290 -1.5512
H 2.7994 -2.8909 -0.1625
N 4.5939 -2.0767 -1.9295
O -1.8336 -1.5450 2.8424
H 3.8825 0.3446 -2.7538
H 4.5492 -3.0723 -1.8006
H -3.5756 0.2549 2.9924
C 2.6123 -1.9001 -0.5553
H -3.2637 2.7449 0.4731
C 1.2609 0.1070 -0.5864
H 4.9700 -1.8164 -2.8244
H -4.7086 2.4325 1.4254
C 0.1524 0.9711 -0.2015
C -3.5735 0.6948 0.9050
N -0.8099 0.8630 0.6406
H -4.6980 2.0368 -0.3150
C 3.2230 -0.0864 -2.0120
C 3.4770 -1.3692 -1.5183
C -4.1065 2.0642 0.5943
C 1.5238 -1.1819 -0.0950
SMILES: CC(=O)CC(=O)O/N=C\c1ccc(N)cc1

17
C5H8F4
C 0.1473 -0.5963 1.2498
F 0.9603 1.1591 2.6206
H -0.8412 -0.4959 1.7026
H 2.1910 -0.2142 1.8329
C -0.8019 0.5187 -2.3235
H 0.3015 -1.6591 1.0451
F -0.9746 1.8340 -2.1410
H 0.0955 1.2625 0.1779
F 0.3716 0.3609 -2.9519
F -1.7573 0.1097 -3.1683
H -0.7430 -1.2972 -1.2774
C 0.2179 0.2030 -0.0431
H 1.2039 0.0802 -0.4948
H 1.1435 -0.7643 3.1599
H -1.8489 -0.0973 -0.6133
C -0.8518 -0.2414 -1.0290
C 1.1860 -0.1624 2.2534
SMILES: FCCCCC(F)(F)F